Calculated reaction enthalpies from bond strengths (gas phase, 298.15 K, bond dissociation enthalpies in kJ/mol, ±2 kJ/mol):

CCCC(OC)OC + Br → CCBr + COC(C)OC: ΔH 13.7 kJ/mol
  broken: C-C in CCCC(OC)OC 376.1, Br-H in Br 364.7
  formed: C-Br in CCBr 296.5, C-H in COC(C)OC 430.6

COC(C)(CN)OC + Cl → COC(CN)(CCl)OC + [H][H]: ΔH 79.6 kJ/mol
  broken: C-H in COC(C)(CN)OC 429.6, Cl-H in Cl 431.1
  formed: C-Cl in COC(CN)(CCl)OC 345.7, H-H in [H][H] 435.4

COC(C)(Cl)OC + CCl → C + COC(C)(Cl)OCCl: ΔH -14.4 kJ/mol
  broken: H-C in COC(C)(Cl)OC 409.7, C-Cl in CCl 349.7
  formed: H-C in C 438.0, C-Cl in COC(C)(Cl)OCCl 335.8

COC(C)(OC)C(C)C + ClCl → COC(C)(OC)C(C)(C)Cl + Cl: ΔH -117.7 kJ/mol
  broken: C-H in COC(C)(OC)C(C)C 404.0, Cl-Cl in ClCl 242.0
  formed: C-Cl in COC(C)(OC)C(C)(C)Cl 332.6, H-Cl in Cl 431.1

COC(C)(OC)C1CC1 + CCl → COC + COC(C)(Cl)C1CC1: ΔH 20.5 kJ/mol
  broken: O-C in COC(C)(OC)C1CC1 372.7, C-Cl in CCl 349.7
  formed: O-C in COC 349.5, C-Cl in COC(C)(Cl)C1CC1 352.4